# Tautomeric equilibria, calculated (gas phase, 298.15 K, from a machine-learned potential, ±2 kJ/mol)

| tautomer A | tautomer B | ΔH (A to B) (kJ/mol) | ΔG (A to B) (kJ/mol) |
| --- | --- | --- | --- |
| O=C(CS)Nc1cccc(C2CC2)c1 | OC(=CS)Nc1cccc(C2CC2)c1 | 94.1 | 94.3 |
| O=C(CS)Nc1cccc(C2CC2)c1 | OC(CS)=Nc1cccc(C2CC2)c1 | 52.5 | 52.1 |
| O=C(CS)Nc1cccc(C2CC2)c1 | OC(C=S)Nc1cccc(C2CC2)c1 | 117.0 | 118.0 |
| CNC(=O)OCNC(C)=O | CN=C(O)OCN=C(C)O | 141.7 | 145.9 |
| CNC(=O)OCNC(C)=O | C=C(O)NCOC(=O)NC | 110.2 | 112.0 |
| CNC(=O)OCNC(C)=O | CN=C(O)OCNC(C)=O | 79.2 | 80.6 |
| CNC(=O)OCNC(C)=O | C=C(O)NCOC(O)=NC | 182.1 | 192.2 |
| CC(=O)Oc1cccc(NCO)c1 | C=C(O)Oc1cccc(NCO)c1 | 102.3 | 104.7 |
| CC(=O)Nc1ccnc(C)n1 | C=C1NC=CC(=NC(C)=O)N1 | 101.8 | 105.6 |
| CC(=O)Nc1ccnc(C)n1 | C=C1N=C(NC(C)=O)C=CN1 | 99.1 | 100.6 |
| CC(=O)Nc1ccnc(C)n1 | C=C(O)N=c1cc[nH]c(C)n1 | 144.9 | 149.3 |
| CC(=O)Nc1ccnc(C)n1 | C=C1N=CC=C(N=C(C)O)N1 | 158.1 | 162.7 |
| NCNC(=O)Cc1ccc(N)cc1 | NCNC(O)=Cc1ccc(N)cc1 | 93.6 | 96.7 |
| NCNC(=O)Cc1ccc(N)cc1 | NCN=C(O)Cc1ccc(N)cc1 | 56.9 | 59.4 |
| NC(=O)c1ccc2ccc(C3CC3)cc2n1 | N=C(O)c1ccc2ccc(C3CC3)cc2n1 | 46.3 | 49.0 |
| CC(=O)Oc1csc([N+](=O)[O-])n1 | C=C(O)Oc1csc([N+](=O)[O-])n1 | 104.2 | 107.2 |
| CSc1ccc(S)cn1 | CSC1=NCC(=S)C=C1 | 89.9 | 92.3 |
| ON=CC1CCOCC1 | O=NCC1CCOCC1 | 64.1 | 63.3 |
| C=CNC(C=C)COC | C=CC(COC)N=CC | -19.6 | -23.6 |